# Interaction energies of O=C(O)CNO and methylamine, CN, H···N, calculated (isolated molecules, molecules kept rigid in the shapes that they have in contact, zero with the same shapes far apart, ±0.004 eV)

distance (Å)	energy (eV)
1.28	-0.183
1.48	-0.569
1.68	-0.650
1.88	-0.607
2.08	-0.522
2.38	-0.387
2.68	-0.278
3.18	-0.158
3.68	-0.093
4.68	-0.037
5.68	-0.016
7.68	-0.005